## Conformers of FC(F)(F)C1NCCCN1 (calculated, gas phase, atoms numbered as in the SMILES, hydrogens last, from a machine-learned potential, ±0.4 kJ/mol)

conformer: shape | relative energy (kJ/mol)
- 1: F1-C2-C5-N6 174°; C2 on C5 equatorial | 0.0
- 2: F1-C2-C5-N6 55°; C2 on C5 equatorial | 4.2
- 3: F1-C2-C5-N6 60°; C2 on C5 equatorial | 9.1
- 4: F1-C2-C5-N6 -58° | 26.1
- 5: F1-C2-C5-N6 63° | 32.4